Computed conformers (gas phase, atoms numbered as in the SMILES, hydrogens last, from a machine-learned potential, ±0.1 kcal/mol)

**CSc1cc(S)no1**

{"conformer": "1", "shape": "C1-S2-C3-C4 -178°; C4-C5-S6-H13 179°", "relative_energy_kcal_per_mol": 0.00}
{"conformer": "2", "shape": "C1-S2-C3-C4 1°; C4-C5-S6-H13 -180°", "relative_energy_kcal_per_mol": 0.14}
{"conformer": "3", "shape": "C1-S2-C3-C4 -180°; C4-C5-S6-H13 1°", "relative_energy_kcal_per_mol": 1.20}

**C#Cc1cccc(C(=O)OCC(C)C)c1**

{"conformer": "1", "shape": "C6-C7-C8-O9 1°; C7-C8-O10-C11 -178°; C8-O10-C11-C12 84°; O10-C11-C12-C13 58°", "relative_energy_kcal_per_mol": 0.00}
{"conformer": "2", "shape": "C6-C7-C8-O9 0°; C7-C8-O10-C11 180°; C8-O10-C11-C12 -179°; O10-C11-C12-C13 62°", "relative_energy_kcal_per_mol": 0.01}
{"conformer": "3", "shape": "C6-C7-C8-O9 178°; C7-C8-O10-C11 179°; C8-O10-C11-C12 -84°; O10-C11-C12-C13 179°", "relative_energy_kcal_per_mol": 0.14}
{"conformer": "4", "shape": "C6-C7-C8-O9 179°; C7-C8-O10-C11 180°; C8-O10-C11-C12 -179°; O10-C11-C12-C13 -175°", "relative_energy_kcal_per_mol": 0.19}
{"conformer": "5", "shape": "C6-C7-C8-O9 0°; C7-C8-O10-C11 180°; C8-O10-C11-C12 180°; O10-C11-C12-C13 -63°", "relative_energy_kcal_per_mol": 0.24}

**CC(=O)Nc1ccc(-c2ccccc2)cc1**

{"conformer": "1", "shape": "C1-C2-N4-C5 -177°; C2-N4-C5-C6 -4°; C7-C8-C9-C10 38°", "relative_energy_kcal_per_mol": 0.00}
{"conformer": "2", "shape": "C1-C2-N4-C5 2°; C2-N4-C5-C6 133°; C7-C8-C9-C10 -141°", "relative_energy_kcal_per_mol": 2.34}
{"conformer": "3", "shape": "C1-C2-N4-C5 3°; C2-N4-C5-C6 -50°; C7-C8-C9-C10 -38°", "relative_energy_kcal_per_mol": 2.45}
{"conformer": "4", "shape": "C1-C2-N4-C5 0°; C2-N4-C5-C6 -7°; C7-C8-C9-C10 143°", "relative_energy_kcal_per_mol": 3.61}

**O=Cc1ccncc1C1CC1**

{"conformer": "1", "shape": "O1-C2-C3-C4 0°; C7-C8-C9-C10 -108°", "relative_energy_kcal_per_mol": 0.00}
{"conformer": "2", "shape": "O1-C2-C3-C4 -1°; C7-C8-C9-C10 143°", "relative_energy_kcal_per_mol": 2.81}
{"conformer": "3", "shape": "O1-C2-C3-C4 179°; C7-C8-C9-C10 142°", "relative_energy_kcal_per_mol": 3.28}

**CCOS(=O)(=O)O**

{"conformer": "1", "shape": "C1-C2-O3-S4 -177°; C2-O3-S4-O5 -39°; O3-S4-O7-H13 85°", "relative_energy_kcal_per_mol": 0.00}
{"conformer": "2", "shape": "C1-C2-O3-S4 -74°; C2-O3-S4-O5 -26°; O3-S4-O7-H13 87°", "relative_energy_kcal_per_mol": 0.64}
{"conformer": "3", "shape": "C1-C2-O3-S4 -176°; C2-O3-S4-O5 72°; O3-S4-O7-H13 -89°", "relative_energy_kcal_per_mol": 1.35}
{"conformer": "4", "shape": "C1-C2-O3-S4 97°; C2-O3-S4-O5 71°; O3-S4-O7-H13 85°", "relative_energy_kcal_per_mol": 2.09}

**Oc1c(F)nsc1Cc1cnccc1Br**

{"conformer": "1", "shape": "H16-O1-C2-C3 -3°; S6-C7-C8-C9 -86°; C7-C8-C9-C10 -90°", "relative_energy_kcal_per_mol": 0.00}
{"conformer": "2", "shape": "H16-O1-C2-C3 3°; S6-C7-C8-C9 89°; C7-C8-C9-C10 89°", "relative_energy_kcal_per_mol": 0.00}
{"conformer": "3", "shape": "H16-O1-C2-C3 2°; S6-C7-C8-C9 -30°; C7-C8-C9-C10 106°", "relative_energy_kcal_per_mol": 0.01}